## Enthalpies of isomers (computed, gas phase, 298.15 K)

### C13H15NO (±0.2 kcal/mol)

isomer	ΔH relative to the lowest isomer listed (kcal/mol)
Nc1ccc(/C=C/C=C\C=C/CO)cc1	3.2
Nc1ccc(/C=C/C=C/C=C\CO)cc1	1.6
Nc1ccc(/C=C/C=C\C=C\CO)cc1	1.5
Nc1ccc(/C=C/C=C/C=C/CO)cc1	0.0

### C11H15NO (±0.2 kcal/mol)

isomer	ΔH relative to the lowest isomer listed (kcal/mol)
NC[C@H]1CC[C@H]1Oc1ccccc1	0.3
NC[C@H]1CC[C@@H]1Oc1ccccc1	0.0

### C9H13OP (±0.2 kcal/mol)

isomer	ΔH relative to the lowest isomer listed (kcal/mol)
CC#C[C@H](C=O)/C=C\P(C)C	0.8
CC#C[C@H](C=O)/C=C/P(C)C	0.0

### C19H22N4S (±1 kcal/mol)

isomer	ΔH relative to the lowest isomer listed (kcal/mol)
C(=C/[C@H]1CCS[C@@H]2CC[C@H]3CCC[C@@]312)/c1ncnc2ccnnc12	18.5
CN(c1ccc2c(ccc3nccnc32)c1)[C@H]1CNCCCSC1	0.0

### C4H3ClN4O (±0.2 kcal/mol)

isomer	ΔH relative to the lowest isomer listed (kcal/mol)
O/N=C\c1nnncc1Cl	2.5
O/N=C/c1nnncc1Cl	0.0

### C12H7N3O3 (±0.3 kcal/mol)

isomer	ΔH relative to the lowest isomer listed (kcal/mol)
C#C/C=C/c1cnnc2c(O)ccc([N+](=O)[O-])c12	0.1
C#C/C=C\c1cnnc2c(O)ccc([N+](=O)[O-])c12	0.0

### C8H5NO3S (±0.6 kcal/mol)

isomer	ΔH relative to the lowest isomer listed (kcal/mol)
C#Cc1nc(C#CS(C)(=O)=O)co1	35.2
O=[N+]([O-])c1ccc(-c2cccs2)o1	8.7
O=[N+]([O-])c1ccc(-c2ccco2)s1	7.8
O=[N+]([O-])c1cc2ccc(S)cc2o1	0.0

### C16H18N4O3S (±0.3 kcal/mol)

isomer	ΔH relative to the lowest isomer listed (kcal/mol)
O=C(Cc1nc(O)ncc1NO)[C@H]1Cc2scnc2[C@@H]2CCC[C@H]21	5.8
O=C(Cc1nc(O)ncc1NO)[C@H]1Cc2scnc2[C@H]2CCC[C@H]12	4.1
O=C(Cc1nc(O)ncc1NO)[C@H]1Cc2scnc2[C@@H]2CCC[C@@H]21	1.5
O=C(Cc1nc(O)ncc1NO)[C@H]1Cc2scnc2[C@H]2CCC[C@@H]12	0.0